Computed conformers (isolated molecules, atoms numbered as in the SMILES, hydrogens last, ±0.4 kJ/mol):

**N/C=C\c1cccc(-c2ccncc2)c1**

conformer: shape | ΔE (kJ/mol)
- 1: H16-N1-C2-C3 23°; C2-C3-C4-C5 -149°; C7-C8-C9-C10 -143° | 0.00
- 2: H16-N1-C2-C3 -23°; C2-C3-C4-C5 147°; C7-C8-C9-C10 33° | 0.62
- 3: H16-N1-C2-C3 155°; C2-C3-C4-C5 33°; C7-C8-C9-C10 37° | 0.67
- 4: H16-N1-C2-C3 23°; C2-C3-C4-C5 33°; C7-C8-C9-C10 143° | 0.68

**N/C=C/c1cccc(Br)c1**

- 1: H11-N1-C2-C3 17°; C2-C3-C4-C5 163° | 0.00
- 2: H11-N1-C2-C3 17°; C2-C3-C4-C5 -18° | 0.28

**N/C=C\c1cccc(Br)c1**

- 1: H11-N1-C2-C3 -23°; C2-C3-C4-C5 149° | 0.00
- 2: H11-N1-C2-C3 155°; C2-C3-C4-C5 33° | 0.42
- 3: H11-N1-C2-C3 14°; C2-C3-C4-C5 140° | 5.34

**N/C=C\c1cccc(CF)c1**

- 1: H12-N1-C2-C3 22°; C2-C3-C4-C5 -147°; C7-C8-C9-F10 111° | 0.00
- 2: H12-N1-C2-C3 23°; C2-C3-C4-C5 33°; C7-C8-C9-F10 -177° | 2.70
- 3: H12-N1-C2-C3 155°; C2-C3-C4-C5 33°; C7-C8-C9-F10 1° | 2.79
- 4: H12-N1-C2-C3 -154°; C2-C3-C4-C5 148°; C7-C8-C9-F10 -14° | 2.85